**Geometry and vibrations (computed, isolated molecules, Å, at the energy minimum)**

**CC(=O)[C@H](O)/C=C/B(O)O, C5H9BO4**

19
CC(=O)[C@H](O)/C=C/B(O)O C5H9BO4
C -0.898 -0.015 -2.269
C -1.868 -0.152 -1.135
O -3.031 0.179 -1.217
C -1.357 -0.730 0.186
O -2.398 -0.763 1.121
C -0.205 0.083 0.701
C 1.066 -0.334 0.737
B 2.219 0.568 1.270
O 1.942 1.857 1.606
O 3.506 0.130 1.416
H -1.441 0.120 -3.199
H -0.267 0.855 -2.088
H -0.242 -0.882 -2.328
H -1.005 -1.747 -0.031
H -3.176 -0.423 0.655
H -0.463 1.074 1.061
H 1.272 -1.345 0.392
H 2.718 2.312 1.942
H 3.627 -0.789 1.180

Frequencies (harmonic, cm-1): 31, 59, 67, 110, 119, 128, 242, 293, 308, 354, 418, 468, 482, 498, 510, 570, 594, 651, 660, 796, 846, 880, 985, 1009, 1019, 1029, 1033, 1098, 1146, 1203, 1234, 1276, 1319, 1343, 1395, 1401, 1428, 1433, 1471, 1482, 1685, 1771, 2994, 3051, 3110, 3123, 3156, 3166, 3694, 3862, 3899
Zero-point energy: 388.2 kJ/mol
Entropy at 298.15 K (vibrations below 60 cm^-1 counted as 60): 444.2 J/(mol K)
Rotational constants (GHz): 2.551, 0.579, 0.539

**CC(=O)[C@H](O)/C=C\C1CC1, C8H12O2**

22
CC(=O)[C@H](O)/C=C\C1CC1 C8H12O2
C -1.486 -1.754 0.399
C -0.190 -2.376 -0.028
O 0.045 -3.559 0.089
C 0.865 -1.470 -0.663
O 1.914 -2.252 -1.168
C 1.382 -0.490 0.355
C 0.980 0.774 0.514
C -0.054 1.478 -0.263
C 0.045 2.977 -0.400
C -1.012 2.386 0.479
H -1.309 -0.843 0.967
H -2.053 -1.478 -0.492
H -2.061 -2.466 0.983
H 0.378 -0.937 -1.486
H 1.711 -3.159 -0.899
H 2.155 -0.891 0.999
H 1.445 1.359 1.301
H -0.471 0.953 -1.110
H -0.258 3.412 -1.339
H 0.888 3.456 0.076
H -0.882 2.464 1.548
H -2.035 2.416 0.138

Frequencies (harmonic, cm-1): 34, 44, 65, 96, 140, 173, 274, 298, 314, 365, 424, 454, 519, 580, 613, 659, 749, 777, 831, 834, 875, 920, 966, 980, 991, 1023, 1049, 1060, 1080, 1127, 1134, 1184, 1205, 1214, 1223, 1275, 1276, 1323, 1360, 1397, 1430, 1454, 1473, 1475, 1486, 1512, 1705, 1769, 3023, 3048, 3124, 3138, 3145, 3150, 3169, 3178, 3181, 3233, 3246, 3700
Zero-point energy: 487.7 kJ/mol
Entropy at 298.15 K (vibrations below 60 cm^-1 counted as 60): 434.9 J/(mol K)
Rotational constants (GHz): 2.523, 0.726, 0.614

**CC(=O)[C@H](O)/C=C/C1CCC1, C9H14O2**

25
CC(=O)[C@H](O)/C=C/C1CCC1 C9H14O2
C -2.607 -1.798 -0.521
C -3.151 -0.425 -0.261
O -4.227 -0.055 -0.681
C -2.300 0.541 0.561
O -2.981 1.758 0.708
C -0.964 0.749 -0.089
C 0.190 0.326 0.428
C 1.520 0.498 -0.208
C 2.681 1.090 0.632
C 3.639 0.118 -0.088
C 2.411 -0.754 -0.423
H -3.402 -2.447 -0.872
H -1.827 -1.733 -1.279
H -2.145 -2.207 0.377
H -2.146 0.071 1.540
H -3.827 1.638 0.252
H -0.982 1.286 -1.033
H 0.179 -0.186 1.388
H 1.423 1.048 -1.146
H 2.864 2.159 0.558
H 2.563 0.818 1.681
H 4.055 0.571 -0.986
H 4.443 -0.331 0.490
H 2.227 -1.487 0.363
H 2.365 -1.247 -1.391

Frequencies (harmonic, cm-1): 30, 52, 71, 93, 106, 114, 204, 235, 302, 313, 373, 407, 438, 480, 527, 587, 641, 654, 781, 790, 826, 868, 915, 938, 952, 982, 992, 995, 1027, 1041, 1080, 1119, 1150, 1188, 1204, 1214, 1233, 1257, 1258, 1265, 1272, 1284, 1288, 1324, 1340, 1396, 1403, 1433, 1471, 1482, 1482, 1492, 1517, 1716, 1769, 2993, 3052, 3053, 3056, 3063, 3070, 3114, 3117, 3121, 3123, 3135, 3147, 3166, 3694
Zero-point energy: 563.9 kJ/mol
Entropy at 298.15 K (vibrations below 60 cm^-1 counted as 60): 458.0 J/(mol K)
Rotational constants (GHz): 2.564, 0.450, 0.399